## Reaction thermochemistry, calculated (gas phase, 298.15 K, ±0.03 eV)

reaction: heat of reaction (eV) | ΔG (eV)
- OCCSc1ncns1 + hydrogen peroxide (OO) → O=S(CCO)c1ncns1 + water (O): -2.036 | -1.971
- OCCSc1ncns1 + chlorine (ClCl) → OCCSc1nc(Cl)ns1 + hydrogen chloride (Cl): -1.182 | -1.169
- OCCSc1ncns1 + chlorine (ClCl) → OCC(Cl)Sc1ncns1 + hydrogen chloride (Cl): -1.157 | -1.114
- OCCSc1ncns1 → O=CCSc1ncns1 + hydrogen ([H][H]): 0.863 | 0.455
- OCCSc1ncns1 + nitric acid (O[N+](=O)[O-]) → O=[N+]([O-])c1nsc(SCCO)n1 + water (O): -0.902 | -0.859
- OCCSc1ncns1 + methane (C) → CCSc1ncns1 + methanol (CO): 0.270 | 0.165
- OCCSc1ncns1 + methane (C) → ethanol (CCO) + CSc1ncns1: 0.184 | 0.058
- OCCSc1ncns1 → C=CSc1ncns1 + water (O): 0.471 | -0.049
- O=P(O)(O)C=CCO + hydrogen chloride (Cl) → O=P(O)(O)C(Cl)CCO: -0.586 | -0.109
- O=P(O)(O)C=CCO + hydrogen bromide (Br) → O=P(O)(O)C(Br)CCO: -0.697 | -0.217
- O=P(O)(O)C=CCO + hydrogen ([H][H]) → O=P(O)(O)CCCO: -1.393 | -0.997
- O=P(O)(O)C=CCO → O=CC=CP(=O)(O)O + hydrogen ([H][H]): 0.892 | 0.443
- O=P(O)(O)C=CCO + methane (C) → C=CP(=O)(O)O + ethanol (CCO): 0.371 | 0.220
- O=P(O)(O)C=CCO + bromine (BrBr) → O=P(O)(O)C(Br)C(Br)CO: -1.116 | -0.605
- O=P(O)(O)C=CCO + hydrogen chloride (Cl) → O=P(O)(O)CC(Cl)CO: -0.705 | -0.227
- O=P(O)(O)C=CCO + 1,3-butadiene (C=CC=C) → O=P(O)(O)C1CC=CCC1CO: -1.638 | -0.981
- COCC1CNC1=O + methane (C) → CC1CNC1=O + dimethyl ether (COC): 0.233 | 0.157
- COCC1CNC1=O + chlorine (ClCl) → O=C1NCC1COCCl + hydrogen chloride (Cl): -1.407 | -1.372
- COCC1CNC1=O + chlorine (ClCl) → COCC1C(=O)NC1Cl + hydrogen chloride (Cl): -1.380 | -1.363
- CC(C)c1csc(N)n1 + methane (C) → propane (CCC) + Cc1csc(N)n1: 0.184 | 0.103
- CC(C)c1csc(N)n1 + chlorine (ClCl) → CC(CCl)c1csc(N)n1 + hydrogen chloride (Cl): -1.264 | -1.237
- CC(C)c1csc(N)n1 + chlorine (ClCl) → CC(C)c1nc(N)sc1Cl + hydrogen chloride (Cl): -1.089 | -1.072
- CC(C)c1csc(N)n1 + chlorine (ClCl) → CC(C)(Cl)c1csc(N)n1 + hydrogen chloride (Cl): -1.392 | -1.343
- CC(C)c1csc(N)n1 + nitric acid (O[N+](=O)[O-]) → CC(C)c1nc(N)sc1[N+](=O)[O-] + water (O): -1.147 | -1.084
- C[SiH2]CC#N + chlorine (ClCl) → C[SiH2]C(Cl)C#N + hydrogen chloride (Cl): -0.927 | -0.906
- C[SiH2]CC#N + methane (C) → acetonitrile (CC#N) + C[SiH2]C: 0.073 | 0.046
- C[SiH2]CC#N + chlorine (ClCl) → N#CC[SiH2]CCl + hydrogen chloride (Cl): -1.038 | -1.007
- C[SiH2]CC#N + water (O) → C[SiH2]CC(N)=O: -0.736 | -0.286
- C[SiH2]CC#N + methane (C) → hydrogen cyanide (C#N) + CC[SiH2]C: 0.556 | 0.538
- CS(=O)c1cnc[nH]1 + nitric acid (O[N+](=O)[O-]) → CS(=O)c1[nH]cnc1[N+](=O)[O-] + water (O): -1.278 | -1.193
- CS(=O)c1cnc[nH]1 + chlorine (ClCl) → O=S(CCl)c1cnc[nH]1 + hydrogen chloride (Cl): -1.065 | -1.041
- CS(=O)c1cnc[nH]1 + chlorine (ClCl) → CS(=O)c1cnc(Cl)[nH]1 + hydrogen chloride (Cl): -1.155 | -1.133
- CS(=O)c1cnc[nH]1 + nitric acid (O[N+](=O)[O-]) → CS(=O)c1cnc([N+](=O)[O-])[nH]1 + water (O): -1.052 | -0.991
- CS(=O)c1cnc[nH]1 + chlorine (ClCl) → CS(=O)c1[nH]cnc1Cl + hydrogen chloride (Cl): -1.223 | -1.195
- ON=CCCF + chlorine (ClCl) → ON=CC(Cl)CF + hydrogen chloride (Cl): -1.186 | -1.165
- ON=CCCF + hydrogen ([H][H]) → ONCCCF: -0.644 | -0.269
- ON=CCCF + methane (C) → C=NO + CCCF: 0.263 | 0.190
- ON=CCCF + methane (C) → CCC=NO + fluoromethane (CF): 0.237 | 0.181
- ON=CCCF + chlorine (ClCl) → ON=CCC(F)Cl + hydrogen chloride (Cl): -1.340 | -1.304
- NC(=O)CC#CCCO → NC(=O)CC#CCC=O + hydrogen ([H][H]): 0.756 | 0.379
- NC(=O)CC#CCCO + hydrogen ([H][H]) → NC(=O)CC=CCCO: -1.691 | -1.297
- NC(=O)CC#CCCO + chlorine (ClCl) → NC(=O)CC#CCC(O)Cl + hydrogen chloride (Cl): -1.495 | -1.461
- NC(=O)CC#CCCO + methane (C) → CCC#CCCO + formamide (NC=O): 0.400 | 0.271
- NC(=O)CC#CCCO + methane (C) → (2-hydroxyethyl)acetylene (C#CCCO) + CCC(N)=O: 0.305 | 0.180
- NC(=O)CC#CCCO + water (O) → ammonia (N) + O=C(O)CC#CCCO: 0.101 | 0.105
- NC(=O)CC#CCCO + chlorine (ClCl) → NC(=O)C(Cl)C#CCCO + hydrogen chloride (Cl): -1.046 | -1.003
- NC(=O)CC#CCCO → C=CC#CCC(N)=O + water (O): 0.360 | -0.156
- C#CCCC(Br)CF + methane (C) → C#CCCCBr + CCF: 0.164 | 0.065
- C#CCCC(Br)CF + hydrogen ([H][H]) → C=CCCC(Br)CF: -1.712 | -1.352
- C#CCCC(Br)CF + hydrogen chloride (Cl) → C#CCCC(Cl)CF + hydrogen bromide (Br): 0.119 | 0.099
- C#CCCC(Br)CF + chlorine (ClCl) → C#CCC(Cl)C(Br)CF + hydrogen chloride (Cl): -1.239 | -1.203
- C#CCCC(Br)CF → C#CCC=CCF + hydrogen bromide (Br): 0.802 | 0.320
- C#CCCC(Br)CF → C#CCCC=CF + hydrogen bromide (Br): 0.759 | 0.277
- C#CCCC(Br)CF + ammonia (N) → C#CCCC(N)CF + hydrogen bromide (Br): 0.217 | 0.222
- C#CCCC(Br)CF + chlorine (ClCl) → C#CCCC(Br)C(F)Cl + hydrogen chloride (Cl): -1.282 | -1.248
- CC(=O)C1COC1=O + water (O) → CC(O)(O)C1COC1=O: -0.236 | 0.289
- CC(=O)C1COC1=O + methane (C) → ethane (CC) + O=CC1COC1=O: 0.512 | 0.482
- CC(=O)C1COC1=O + methanol (CO) → COC(C)(O)C1COC1=O: -0.474 | 0.125
- CC(=O)C1COC1=O + hydrogen cyanide (C#N) → CC(O)(C#N)C1COC1=O: -0.430 | 0.086
- CC(=O)C1COC1=O + hydroxylamine (NO) → CC(=NO)C1COC1=O + water (O): -0.457 | -0.406
- CC(=O)C1COC1=O + hydrogen ([H][H]) → CC(O)C1COC1=O: -0.666 | -0.262
- CC(=O)C1COC1=O + methylamine (CN) → CN=C(C)C1COC1=O + water (O): -0.064 | -0.031
- CC(=O)C1COC1=O + chlorine (ClCl) → O=C(CCl)C1COC1=O + hydrogen chloride (Cl): -1.038 | -1.008
- c1cnc2c(n1)CCN2 + chlorine (ClCl) → Clc1cnc2c(n1)NCC2 + hydrogen chloride (Cl): -1.302 | -1.283
- c1cnc2c(n1)CCN2 + nitric acid (O[N+](=O)[O-]) → O=[N+]([O-])c1cnc2c(n1)NCC2 + water (O): -1.214 | -1.162
- c1cnc2c(n1)CCN2 + chlorine (ClCl) → Clc1cnc2c(n1)CCN2 + hydrogen chloride (Cl): -1.268 | -1.249
- c1cnc2c(n1)CCN2 + chlorine (ClCl) → ClC1CNc2nccnc21 + hydrogen chloride (Cl): -1.213 | -1.193
- c1cnc2c(n1)CCN2 + nitric acid (O[N+](=O)[O-]) → O=[N+]([O-])c1cnc2c(n1)CCN2 + water (O): -1.256 | -1.207
- c1cnc2c(n1)CCN2 + chlorine (ClCl) → ClC1Cc2nccnc2N1 + hydrogen chloride (Cl): -1.452 | -1.429
- N#Cc1cnn[nH]1 + chlorine (ClCl) → N#Cc1[nH]nnc1Cl + hydrogen chloride (Cl): -1.065 | -1.047
- N#Cc1cnn[nH]1 + water (O) → NC(=O)c1cnn[nH]1: -1.002 | -0.545
- N#Cc1cnn[nH]1 + methane (C) → hydrogen cyanide (C#N) + Cc1cnn[nH]1: 0.136 | 0.097
- N#Cc1cnn[nH]1 + nitric acid (O[N+](=O)[O-]) → N#Cc1[nH]nnc1[N+](=O)[O-] + water (O): -0.816 | -0.763